**Tautomers, computed (gas phase, 298.15 K, ±1 to 3 kJ/mol)**

tautomer A	tautomer B	ΔH (A to B) (kJ/mol)	ΔG (A to B) (kJ/mol)	B at equilibrium (%)
OC1=CCC(c2ccccc2)CC1	O=C1CCC(c2ccccc2)CC1	-39.0	-39.1	>99
COC(O)=CC(=C=O)P(C)C	COC(=O)CC(=C=O)P(C)C	-95.6	-95.8	>99
C=C(O)OC1CCCC1C(C)(C)C	CC(=O)OC1CCCC1C(C)(C)C	-107.1	-110.4	>99
C=C(O)Oc1ccccc1Cl	CC(=O)Oc1ccccc1Cl	-104.1	-106.1	>99
COc1ccc(CC(O)=C(O)Cl)cc1	COc1ccc(CC(=O)C(O)Cl)cc1	-55.4	-54.9	>99
COc1ccc(CC(O)C(=O)Cl)cc1	COc1ccc(CC(=O)C(O)Cl)cc1	14.8	16.3	<1
COc1ccc(C=C(O)C(O)Cl)cc1	COc1ccc(CC(=O)C(O)Cl)cc1	-38.2	-37.7	>99
N=CCC=O	NC=CC=O	-45.1	-40.9	>99
N=CC=CO	NC=CC=O	-24.8	-27.1	>99